Vibrations of Cc1ccc(/C=C\C(=O)Cc2ccco2)cc1, C15H14O2 (computed, isolated molecules, harmonic)

Harmonic vibrations (cm^-1): 22, 35, 38, 58, 60, 75, 140, 159, 195, 224, 280, 312, 328, 338, 402, 419, 462, 485, 541, 585, 611, 632, 646, 675, 723, 739, 741, 750, 787, 830, 833, 845, 856, 882, 892, 910, 957, 965, 971, 987, 992, 1010, 1028, 1039, 1063, 1104, 1124, 1133, 1164, 1195, 1204, 1222, 1232, 1244, 1252, 1265, 1321, 1342, 1365, 1416, 1418, 1432, 1440, 1472, 1496, 1499, 1546, 1551, 1610, 1636, 1656, 1666, 1734, 3027, 3037, 3104, 3122, 3129, 3148, 3169, 3175, 3181, 3186, 3193, 3259, 3278, 3290
Zero-point energy: 655.3 kJ/mol
Entropy at 298.15 K (vibrations below 60 cm^-1 counted as 60): 526.1 J/(mol K)
Rotational constants (GHz): 0.601, 0.482, 0.300